Heats of reaction (calculated, isolated molecules, 298.15 K, from a machine-learned potential, ±0.03 eV)

{"reaction": "CC(=O)NCC(N)CS + O (water) -> CC(=O)O (acetic acid) + NCC(N)CS", "reaction_enthalpy_ev": 0.310, "delta_g_ev": 0.232}
{"reaction": "CC(=O)NCC(N)CS(C)(=O)=O + ClCl (chlorine) -> CC(=O)NCC(N)CS(=O)(=O)CCl + Cl (hydrogen chloride)", "reaction_enthalpy_ev": -0.978, "delta_g_ev": -0.936}
{"reaction": "CC(=O)NCC(N)C[N+](=O)[O-] + ClCl (chlorine) -> CC(=O)NC(Cl)C(N)C[N+](=O)[O-] + Cl (hydrogen chloride)", "reaction_enthalpy_ev": -1.256, "delta_g_ev": -1.204}
{"reaction": "CC(=O)OCC(N)CBr + ClCl (chlorine) -> CC(=O)OCC(N)C(Cl)Br + Cl (hydrogen chloride)", "reaction_enthalpy_ev": -1.169, "delta_g_ev": -1.130}
{"reaction": "CC(=O)OCC(N)CC#N + ClCl (chlorine) -> N#CCC(N)COC(=O)CCl + Cl (hydrogen chloride)", "reaction_enthalpy_ev": -0.992, "delta_g_ev": -0.938}
{"reaction": "CC(=O)OCC(N)CC(F)(F)F + ClCl (chlorine) -> CC(=O)OCC(N)(Cl)CC(F)(F)F + Cl (hydrogen chloride)", "reaction_enthalpy_ev": -1.362, "delta_g_ev": -1.293}
{"reaction": "CC(=O)OCC(N)CC1CC1 + O (water) -> CC(=O)O (acetic acid) + NC(CO)CC1CC1", "reaction_enthalpy_ev": 0.108, "delta_g_ev": 0.071}
{"reaction": "CC(=O)OCC(N)CC=O + C#N (hydrogen cyanide) -> CC(=O)OCC(N)CC(O)C#N", "reaction_enthalpy_ev": -0.727, "delta_g_ev": -0.218}